Calculated positions (Å), displacements from the relaxed shape (Å), forces (eV/Å, ±0.009) and work on the way back, half of force times distance (eV), a distorted molecule. Atoms in the order of the SMILES, hydrogens last

F[C@H]1C=CCC[C@H]1CCl:

{"atoms": ["F", "C", "C", "C", "C", "C", "C", "C", "Cl", "H", "H", "H", "H", "H", "H", "H", "H", "H", "H"],
 "positions": [[-0.594, -2.124, 0.059], [-1.102, -0.81, -0.232], [-1.412, -0.372, 1.3], [-0.816, 0.604, 1.91], [0.492, 1.176, 1.404], [1.049, 0.245, 0.282], [0.18, 0.092, -0.861], [0.572, -0.595, -2.09], [-0.602, -0.743, -3.352], [-1.921, -0.864, -0.881], [-2.391, -0.715, 1.498], [-1.128, 0.898, 2.785], [1.318, 1.104, 2.25], [0.322, 2.141, 1.142], [1.491, -0.7, 0.733], [1.865, 0.719, -0.34], [-0.461, 1.038, -1.144], [0.955, -1.65, -1.824], [1.44, -0.039, -2.429]],
 "displacements": [[-0.014, -0.023, 0.147], [-0.06, -0.032, -0.027], [0.051, -0.071, 0.152], [-0.08, 0.045, 0.046], [-0.089, 0.066, -0.004], [-0.101, -0.069, 0.042], [0.116, 0.019, -0.056], [-0.08, -0.041, -0.037], [-0.042, -0.05, 0.009], [-0.028, -0.039, 0.003], [0.003, -0.026, -0.039], [-0.021, 0.011, -0.043], [0.037, -0.01, 0.006], [-0.127, -0.016, 0.025], [-0.027, -0.05, 0.138], [-0.128, -0.126, -0.135], [-0.075, 0.006, -0.066], [-0.061, -0.093, 0.031], [-0.018, -0.097, 0.017]],
 "forces": [[-0.373, 0.332, -1.261], [3.94, 0.846, 3.887], [-1.566, -0.627, -5.201], [3.461, -0.5, -3.157], [1.948, -4.376, 1.839], [3.374, 1.508, -0.216], [-8.733, -1.145, 0.925], [3.26, -1.939, 0.652], [-0.604, 0.182, -0.371], [-1.286, -0.271, -0.683], [-0.704, -0.508, 1.134], [-1.714, 1.681, 4.627], [-1.817, 0.531, -1.463], [0.023, 2.959, -1.037], [-0.926, 0.96, -0.753], [0.481, 0.097, 1.769], [1.721, -1.147, 0.58], [-0.673, 1.531, -0.48], [0.19, -0.115, -0.793]],
 "work": [[0.094], [0.184], [0.413], [0.222], [0.235], [0.227], [0.543], [0.103], [-0.006], [-0.022], [0.017], [0.072], [0.041], [0.038], [0.063], [0.156], [0.087], [0.058], [0.003]]}

Sum of the work: 2.528 eV. Energy above the relaxed shape: 2.581 eV